# Enthalpies of isomers, calculated (gas phase, 298.15 K)

## C18H22O4S (±1.4 kJ/mol)

| isomer | enthalpy above the lowest of these (kJ/mol) |
| --- | --- |
| C=C(C)c1cc(CC(=O)[C@H]2CC[C@H](O)[C@@H](S)C2)cc(C(=O)O)c1 | 0 |
| C=C(C)c1cc(CC(=O)[C@H]2CC[C@@H](O)[C@H](S)C2)cc(C(=O)O)c1 | 9 |
| C=C(C)c1cc(CC(=O)[C@H]2CC[C@@H](O)[C@@H](S)C2)cc(C(=O)O)c1 | 2 |
| C=C(C)c1cc(CC(=O)[C@H]2CC[C@H](O)[C@H](S)C2)cc(C(=O)O)c1 | 5 |

## C10H16N4O3S2 (±1.2 kJ/mol)

| isomer | enthalpy above the lowest of these (kJ/mol) |
| --- | --- |
| C[C@H](CO)[C@@]1(/C=N/c2nnns2)C[C@@H](S(C)(=O)=O)C1 | 0 |
| C[C@H](CO)[C@@]1(/C=N\c2nnns2)C[C@@H](S(C)(=O)=O)C1 | 12 |
| C[C@H](CO)[C@@]1(/C=N\c2nnns2)C[C@H](S(C)(=O)=O)C1 | 1 |
| C[C@H](CO)[C@@]1(/C=N/c2nnns2)C[C@H](S(C)(=O)=O)C1 | 3 |

## C5H12OSi (±1.4 kJ/mol)

| isomer | enthalpy above the lowest of these (kJ/mol) |
| --- | --- |
| C[Si](C)(C)[C@H]1CO1 | 176 |
| CC[C@H]([SiH3])CC=O | 200 |
| CO[SiH2]C1CCC1 | 156 |
| C=CCC[SiH2]OC | 131 |
| C=CO[Si](C)(C)C | 0 |
| C=CC[SiH2]CCO | 214 |
| O[C@H]1CC[C@H]([SiH3])C1 | 179 |
| [SiH3]CCC[C@H]1CO1 | 288 |

## C18H27N3OSi (±4 kJ/mol)

| isomer | enthalpy above the lowest of these (kJ/mol) |
| --- | --- |
| C[Si](C)(C)[C@H]1CCCN[C@@H](OCc2cc3cccnc3cn2)C1 | 0 |
| CC(C)(C)c1c(N)c(C=O)cc2c1[C@H](C#N)N[C@@H]([Si](C)(C)C)C2 | 18 |

## C15H23N3O4S (±1.4 kJ/mol)

| isomer | enthalpy above the lowest of these (kJ/mol) |
| --- | --- |
| CC(=O)Nc1ccccc1S(=O)(=O)N[C@H]1CNCO[C@H]1C(C)C | 0 |
| CC(=O)Nc1ccccc1S(=O)(=O)N[C@H]1CNCO[C@@H]1C(C)C | 24 |

## C10H21NO (±0.9 kJ/mol)

| isomer | enthalpy above the lowest of these (kJ/mol) |
| --- | --- |
| CC(C)[C@H]1CCC[C@@H](N(C)C)O1 | 0 |
| CC(C)[C@H]1CCC[C@H](N(C)C)O1 | 7 |

## C5H8ClN (±0.7 kJ/mol)

| isomer | enthalpy above the lowest of these (kJ/mol) |
| --- | --- |
| ClC/N=C\C1CC1 | 10 |
| ClC/N=C/C1CC1 | 0 |

## C12H13N7O2S3 (±4 kJ/mol)

| isomer | enthalpy above the lowest of these (kJ/mol) |
| --- | --- |
| CSC[C@H]1c2snnc2N[C@@H](C#Cc2nncs2)[C@@H]1NOC(N)=O | 135 |
| O=S(=O)(c1cccnc1)[C@H]1CS[C@@]2(/N=N/c3nnc[nH]3)NCS[C@@H]12 | 0 |